Proton affinities, calculated (gas phase, 298.15 K, ±0.5 kcal/mol)

COC(=O)CC(C(C)=O)C(=O)O

ion formed	atom	proton affinity (kcal/mol)
COC(=[OH+])CC(C(C)=O)C(=O)O	O	213.8
COC(=O)CC(C(C)=O)C(O)=[OH+]	O	209.9

COC(=O)c1ccc(OC)o1

ion formed	atom	proton affinity (kcal/mol)
COC(=[OH+])c1ccc(OC)o1	O	212.4
COc1ccc(C(=O)[OH+]C)o1	O	189.7
COC(=O)c1ccc([OH+]C)o1	O	175.5

CC(C)c1ccnc(C(N)=O)n1

ion formed	atom	proton affinity (kcal/mol)
CC(C)c1ccnc(C(N)=O)[nH+]1	N	226.2
CC(C)c1cc[nH+]c(C(N)=O)n1	N	225.2
CC(C)c1ccnc(C(N)=[OH+])n1	O	222.2

COC1(C)CCCS1

ion formed	atom	proton affinity (kcal/mol)
COC1(C)CCC[SH+]1	S	206.8
C[OH+]C1(C)CCCS1	O	201.6

NC(Cc1ccccc1)C(=O)OC[N+](=O)[O-]

ion formed	atom	proton affinity (kcal/mol)
[NH3+]C(Cc1ccccc1)C(=O)OC[N+](=O)[O-]	N	218.6

CC(=O)CCC#N

ion formed	atom	proton affinity (kcal/mol)
CC(=O)CCC#[NH+]	N	195.4
CC(=[OH+])CCC#N	O	191.1

O=C(CO)CO[N+](=O)[O-]

ion formed	atom	proton affinity (kcal/mol)
O=[N+]([O-])OCC(=[OH+])CO	O	189.0

NS(=O)(=O)C1(C=O)CCC1

ion formed	atom	proton affinity (kcal/mol)
NS(=O)(=O)C1(C=[OH+])CCC1	O	195.1
NS(=O)(=[OH+])C1(C=O)CCC1	O	194.3